# Conformers, computed (gas phase, atoms numbered as in the SMILES, hydrogens last, machine-learned potential, ±0.4 kJ/mol)

## COC[C@@H]1[C@@H](C(=O)OC)[C@@H]2CCCCN[C@]12S(C)(=O)=O

conformer	shape	energy above the lowest (kJ/mol)
1	C1-O2-C3-C4 -176°; O2-C3-C4-C5 50°; C4-C5-C6-O7 -39°; C5-C6-O8-C9 -178°; N15-C16-S17-C18 -55°; hydrogen bond N15-H···O2 2.11 Å	0.0
2	C1-O2-C3-C4 78°; O2-C3-C4-C5 171°; C4-C5-C6-O7 -21°; C5-C6-O8-C9 180°; N15-C16-S17-C18 -43°	4.6
3	C1-O2-C3-C4 -179°; O2-C3-C4-C5 170°; C4-C5-C6-O7 16°; C5-C6-O8-C9 -176°; N15-C16-S17-C18 -139°	10.1
4	C1-O2-C3-C4 179°; O2-C3-C4-C5 -64°; C4-C5-C6-O7 40°; C5-C6-O8-C9 -179°; N15-C16-S17-C18 -69°; hydrogen bond N15-H···O20 2.20 Å	20.6

## COC[C@@H]1[C@@H](C(=O)OC)[C@H]2CCCCN[C@]21S(C)(=O)=O

conformer	shape	energy above the lowest (kJ/mol)
1	C1-O2-C3-C4 76°; O2-C3-C4-C5 174°; C4-C5-C6-O7 165°; C5-C6-O8-C9 -179°; N15-C16-S17-C18 49°	0.0
2	C1-O2-C3-C4 169°; O2-C3-C4-C5 35°; C4-C5-C6-O7 3°; C5-C6-O8-C9 -178°; N15-C16-S17-C18 -176°	4.3
3	C1-O2-C3-C4 79°; O2-C3-C4-C5 179°; C4-C5-C6-O7 158°; C5-C6-O8-C9 -179°; N15-C16-S17-C18 56°	4.9
4	C1-O2-C3-C4 168°; O2-C3-C4-C5 34°; C4-C5-C6-O7 170°; C5-C6-O8-C9 -179°; N15-C16-S17-C18 -176°	8.5
5	C1-O2-C3-C4 176°; O2-C3-C4-C5 -63°; C4-C5-C6-O7 25°; C5-C6-O8-C9 -178°; N15-C16-S17-C18 52°	8.6

## C#C[C@@H]1CC[C@@H]2SCCCCC[C@H]12

conformer	shape	energy above the lowest (kJ/mol)
1	differs in other angles	0.0
2	differs in other angles	3.7
3	differs in other angles	7.7
4	differs in other angles	8.0
5	differs in other angles	13.4

## C#C[C@@H]1CC[C@H]2SCCCCC[C@@H]12

conformer	shape	energy above the lowest (kJ/mol)
1	differs in other angles	0.0
2	differs in other angles	11.2
3	differs in other angles	14.2
4	differs in other angles	14.8

## C#C[C@@H]1CC[C@H]2SCCCCC[C@H]12

conformer	shape	energy above the lowest (kJ/mol)
1	differs in other angles	0.0
2	differs in other angles	3.6
3	differs in other angles	4.4
4	differs in other angles	6.5

## N[C@@]12SC[C@@H](/C=N\O)[C@@]1(Cl)N[C@](CO)(C(=O)C=O)[C@H]2/C=N/O

conformer	shape	energy above the lowest (kJ/mol)
1	H23-N1-C2-S3 56°; C4-C5-C6-N7 -67°; C6-N7-O8-H29 -179°; N11-C12-C13-O14 59°; C12-C13-O14-H33 82°; hydrogen bond N1-H···O14 2.15 Å; hydrogen bond N11-H···O18 2.13 Å; hydrogen bond O14-H···N21 1.89 Å	0.0
2	H23-N1-C2-S3 -175°; C4-C5-C6-N7 -161°; C6-N7-O8-H29 175°; N11-C12-C13-O14 -54°; C12-C13-O14-H33 64°	9.2
3	H23-N1-C2-S3 75°; C4-C5-C6-N7 -67°; C6-N7-O8-H29 -178°; N11-C12-C13-O14 -61°; C12-C13-O14-H33 68°; hydrogen bond N1-H···N21 2.12 Å; hydrogen bond N11-H···O18 2.00 Å	9.5
4	H23-N1-C2-S3 -17°; C4-C5-C6-N7 -162°; C6-N7-O8-H29 178°; N11-C12-C13-O14 -64°; C12-C13-O14-H33 -178°; hydrogen bond N11-H···O18 2.07 Å	11.5
5	H23-N1-C2-S3 -44°; C4-C5-C6-N7 -66°; C6-N7-O8-H29 -178°; N11-C12-C13-O14 -58°; C12-C13-O14-H33 66°; hydrogen bond N11-H···O16 2.15 Å	17.0